Geometry (computed, isolated molecules, Å, at the energy minimum):

23
C7H13NSSi
H 2.193 1.737 0.457
H 1.630 -0.967 2.763
H -4.751 0.087 -1.324
Si 0.300 0.605 -1.519
H 0.292 0.280 -2.962
C -2.574 0.324 -1.662
C 2.380 0.882 1.102
S -1.833 0.263 0.771
H 0.758 2.001 -1.360
H -4.211 0.003 1.246
H -2.558 0.379 -2.741
C 1.649 -1.295 1.725
H 0.961 -1.551 -0.643
H 2.625 -1.763 1.525
C -3.504 0.121 0.441
H 2.437 -0.645 -0.957
H 0.869 -2.042 1.585
C -3.762 0.167 -0.900
C 1.414 -0.560 -0.558
H 3.408 0.529 0.919
C -1.431 0.396 -0.898
N 1.401 -0.161 0.853
H 2.307 1.210 2.137

Structure: CN(C)C[SiH2]c1cccs1